Tautomeric equilibria (calculated, isolated molecules, 298.15 K, ±0.5 kcal/mol):

{"tautomer_a": "OC(=CS)c1cccc(F)c1", "tautomer_b": "O=C(CS)c1cccc(F)c1", "delta_h_a_to_b_kcal_per_mol": -5.5, "delta_g_a_to_b_kcal_per_mol": -5.8}
{"tautomer_a": "OC(C=S)c1cccc(F)c1", "tautomer_b": "O=C(CS)c1cccc(F)c1", "delta_h_a_to_b_kcal_per_mol": -14.0, "delta_g_a_to_b_kcal_per_mol": -14.4}